Molecules relaxed and distorted, computed positions (Å). Atoms in the order of the SMILES, hydrogens last

N#Cc1ccc(CC(N)=O)cc1

Relaxed:
Positions:
N1 -2.526 1.255 4.197
C2 -2.019 1.019 3.183
C3 -1.393 0.729 1.925
C4 -0.625 1.705 1.293
C5 -0.025 1.419 0.074
C6 -0.183 0.172 -0.526
C7 0.471 -0.130 -1.852
C8 1.357 -1.359 -1.746
N9 2.677 -1.109 -1.538
O10 0.908 -2.484 -1.827
C11 -0.954 -0.799 0.117
C12 -1.557 -0.526 1.335
H13 -0.503 2.675 1.753
H14 0.567 2.180 -0.419
H15 1.037 0.735 -2.192
H16 -0.288 -0.359 -2.599
H17 3.274 -1.890 -1.332
H18 3.006 -0.185 -1.337
H19 -1.068 -1.773 -0.340
H20 -2.154 -1.276 1.832

6.7 kcal/mol higher:
Positions:
N1 -2.526 1.255 4.197
C2 -2.019 1.019 3.183
C3 -1.393 0.729 1.925
C4 -0.625 1.705 1.293
C5 -0.025 1.419 0.074
C6 -0.183 0.172 -0.526
C7 0.471 -0.130 -1.852
C8 1.357 -1.359 -1.746
N9 2.677 -1.109 -1.538
O10 0.908 -2.484 -1.827
C11 -0.963 -0.877 0.081
C12 -1.557 -0.526 1.335
H13 -0.503 2.675 1.753
H14 0.567 2.180 -0.419
H15 1.037 0.735 -2.192
H16 -0.288 -0.359 -2.599
H17 3.274 -1.890 -1.332
H18 3.006 -0.185 -1.337
H19 -1.068 -1.773 -0.340
H20 -2.154 -1.276 1.832

NC[C@@H]1CC[C@@H](C(F)F)C1

Relaxed:
Positions:
N1 2.927 -1.023 -0.046
C2 1.641 -1.545 0.413
C3 0.645 -0.418 0.594
C4 -0.708 -0.865 1.147
C5 -1.624 0.306 0.807
C6 -1.208 0.674 -0.623
C7 -1.455 2.120 -0.936
F8 -2.778 2.418 -0.813
F9 -1.109 2.396 -2.225
C10 0.289 0.298 -0.724
H11 2.836 -0.643 -0.980
H12 3.609 -1.766 -0.105
H13 1.203 -2.288 -0.268
H14 1.807 -2.044 1.369
H15 1.082 0.307 1.284
H16 -1.045 -1.763 0.621
H17 -0.676 -1.092 2.211
H18 -1.412 1.141 1.481
H19 -2.685 0.080 0.887
H20 -1.794 0.095 -1.339
H21 -0.899 2.802 -0.290
H22 0.914 1.176 -0.888
H23 0.447 -0.366 -1.576

10.4 kcal/mol higher:
Positions:
N1 2.890 -1.016 -0.038
C2 1.649 -1.567 0.405
C3 0.668 -0.391 0.593
C4 -0.716 -0.894 1.163
C5 -1.608 0.368 0.793
C6 -1.195 0.682 -0.628
C7 -1.462 2.102 -0.968
F8 -2.791 2.466 -0.825
F9 -1.101 2.408 -2.232
C10 0.286 0.278 -0.693
H11 2.832 -0.664 -0.976
H12 3.609 -1.749 -0.137
H13 1.172 -2.241 -0.315
H14 1.777 -2.061 1.343
H15 1.071 0.309 1.270
H16 -1.080 -1.803 0.642
H17 -0.715 -1.077 2.197
H18 -1.415 1.168 1.498
H19 -2.698 0.057 0.915
H20 -1.785 0.085 -1.366
H21 -0.891 2.790 -0.293
H22 0.914 1.160 -0.903
H23 0.408 -0.354 -1.568

OCC/C=N\O

8.5 kcal/mol higher:
Positions:
O1 -0.489 -0.424 1.755
C2 0.319 0.626 1.263
C3 0.872 0.356 -0.134
C4 -0.164 0.376 -1.146
N5 -0.996 -0.429 -1.582
O6 -0.812 -1.627 -0.855
H7 -0.819 -0.933 1.009
H8 -0.247 1.564 1.257
H9 1.150 0.746 1.957
H10 1.321 -0.637 -0.153
H11 1.653 1.087 -0.345
H12 -0.305 1.407 -1.725
H13 -1.468 -2.206 -1.249

Relaxed:
Positions:
O1 -0.489 -0.424 1.755
C2 0.319 0.626 1.263
C3 0.872 0.356 -0.134
C4 -0.176 0.470 -1.199
N5 -0.996 -0.429 -1.582
O6 -0.812 -1.627 -0.855
H7 -0.819 -0.933 1.009
H8 -0.247 1.564 1.257
H9 1.150 0.746 1.957
H10 1.321 -0.637 -0.153
H11 1.653 1.087 -0.345
H12 -0.305 1.407 -1.725
H13 -1.468 -2.206 -1.249

COC/C=C\OCC(=O)OC

Relaxed:
Positions:
C1 -1.586 2.376 -0.028
O2 -1.466 2.838 1.303
C3 -0.327 2.290 1.946
C4 -0.501 0.835 2.252
C5 0.195 -0.145 1.681
O6 1.212 0.105 0.801
C7 1.641 -1.006 0.067
C8 0.661 -1.390 -1.024
O9 -0.440 -0.934 -1.161
O10 1.201 -2.330 -1.810
C11 0.345 -2.782 -2.869
H12 -0.726 2.695 -0.626
H13 -1.657 1.288 -0.079
H14 -2.490 2.820 -0.435
H15 0.563 2.439 1.329
H16 -0.210 2.858 2.867
H17 -1.271 0.550 2.955
H18 0.018 -1.192 1.899
H19 2.593 -0.745 -0.392
H20 1.803 -1.878 0.707
H21 -0.549 -3.242 -2.458
H22 0.059 -1.945 -3.500
H23 0.928 -3.503 -3.427

7.4 kcal/mol higher:
Positions:
C1 -1.583 2.395 -0.021
O2 -1.458 2.841 1.275
C3 -0.320 2.266 1.965
C4 -0.496 0.814 2.256
C5 0.219 -0.131 1.630
O6 1.208 0.097 0.776
C7 1.622 -0.998 0.081
C8 0.644 -1.377 -1.023
O9 -0.447 -0.901 -1.145
O10 1.222 -2.312 -1.778
C11 0.316 -2.782 -2.880
H12 -0.723 2.724 -0.628
H13 -1.675 1.281 -0.074
H14 -2.492 2.837 -0.406
H15 0.549 2.456 1.328
H16 -0.213 2.865 2.886
H17 -1.248 0.573 2.970
H18 0.010 -1.196 1.890
H19 2.577 -0.724 -0.394
H20 1.798 -1.832 0.709
H21 -0.575 -3.248 -2.449
H22 0.063 -1.969 -3.516
H23 0.959 -3.512 -3.428

CC(=O)O[C@@H]1C[C@H]1c1ccc(N)cc1

Relaxed:
Positions:
C1 -4.194 1.175 1.936
C2 -2.775 0.781 1.656
O3 -2.295 -0.304 1.854
O4 -2.082 1.819 1.138
C5 -0.739 1.521 0.814
C6 -0.126 2.402 -0.217
C7 -0.450 0.956 -0.536
C8 0.632 -0.055 -0.689
C9 1.722 0.169 -1.525
C10 2.715 -0.789 -1.683
C11 2.639 -2.003 -1.001
N12 3.666 -2.946 -1.106
C13 1.551 -2.231 -0.155
C14 0.562 -1.269 -0.005
H15 -4.703 0.358 2.434
H16 -4.695 1.406 0.997
H17 -4.217 2.071 2.551
H18 -0.153 1.176 1.652
H19 0.911 2.671 -0.087
H20 -0.760 3.161 -0.647
H21 -1.329 0.818 -1.155
H22 1.798 1.107 -2.061
H23 3.560 -0.593 -2.333
H24 4.177 -2.900 -1.973
H25 3.376 -3.889 -0.907
H26 1.486 -3.163 0.390
H27 -0.275 -1.450 0.658

11.9 kcal/mol higher:
Positions:
C1 -4.193 1.184 1.930
C2 -2.774 0.824 1.672
O3 -2.266 -0.288 1.863
O4 -2.088 1.799 1.119
C5 -0.697 1.547 0.814
C6 -0.097 2.404 -0.215
C7 -0.472 0.962 -0.520
C8 0.624 -0.035 -0.703
C9 1.718 0.189 -1.520
C10 2.725 -0.825 -1.690
C11 2.664 -1.996 -0.962
N12 3.682 -2.923 -1.118
C13 1.566 -2.256 -0.120
C14 0.567 -1.285 -0.028
H15 -4.668 0.325 2.401
H16 -4.671 1.383 0.984
H17 -4.191 2.077 2.517
H18 -0.139 1.179 1.670
H19 0.935 2.679 -0.088
H20 -0.767 3.165 -0.647
H21 -1.300 0.815 -1.141
H22 1.772 1.091 -2.082
H23 3.582 -0.588 -2.326
H24 4.191 -2.914 -1.957
H25 3.360 -3.887 -0.917
H26 1.492 -3.147 0.353
H27 -0.305 -1.439 0.661

C=CC(=O)CNC(C)=O

40.1 kcal/mol higher:
Positions:
C1 -2.167 -2.473 0.677
C2 -1.403 -2.534 -0.482
C3 -0.393 -1.425 -0.768
O4 0.339 -1.483 -1.765
C5 -0.375 -0.174 0.288
N6 0.699 0.696 -0.212
C7 0.890 1.892 0.409
C8 1.811 2.748 -0.272
O9 0.327 2.103 1.521
H10 -2.148 -1.594 1.429
H11 -2.756 -3.334 0.880
H12 -1.407 -3.393 -1.031
H13 -1.271 0.292 0.095
H14 -0.049 -0.690 1.145
H15 1.176 0.513 -1.210
H16 2.591 2.903 0.538
H17 2.358 2.318 -1.139
H18 1.564 3.688 -0.569

Relaxed:
Positions:
C1 -2.137 -2.521 0.678
C2 -1.320 -2.522 -0.378
C3 -0.376 -1.431 -0.693
O4 0.341 -1.499 -1.673
C5 -0.320 -0.230 0.226
N6 0.653 0.700 -0.265
C7 0.888 1.862 0.390
C8 1.933 2.760 -0.221
O9 0.286 2.155 1.409
H10 -2.159 -1.703 1.384
H11 -2.808 -3.346 0.862
H12 -1.305 -3.345 -1.081
H13 -1.308 0.231 0.286
H14 -0.073 -0.557 1.240
H15 1.143 0.446 -1.106
H16 2.715 2.934 0.516
H17 2.375 2.346 -1.124
H18 1.474 3.719 -0.451